Relaxed molecules, calculated positions (Å). Atoms in no particular order

| atom | x (Å) | y (Å) | z (Å) |
| --- | --- | --- | --- |
| H1 | 0.555 | -0.013 | -1.593 |
| C2 | -2.534 | 0.808 | 1.005 |
| C3 | -0.187 | 1.218 | 1.129 |
| C4 | -2.322 | -0.547 | 0.833 |
| C5 | 1.556 | -0.394 | -1.449 |
| C6 | 2.031 | -0.734 | -0.112 |
| C7 | -1.015 | -1.021 | 0.809 |
| H8 | -0.821 | -2.078 | 0.688 |
| H9 | 3.385 | -0.932 | -2.436 |
| C10 | -1.490 | 1.702 | 1.155 |
| H11 | -1.698 | 2.752 | 1.291 |
| H12 | 0.647 | 1.893 | 1.255 |
| C13 | 2.371 | -0.559 | -2.489 |
| H14 | 3.047 | -1.114 | -0.042 |
| H15 | -3.165 | -1.212 | 0.722 |
| F16 | -3.796 | 1.271 | 1.032 |
| F17 | 1.994 | -0.266 | -3.732 |
| N18 | 1.384 | -0.634 | 0.983 |
| C19 | 0.057 | -0.142 | 0.948 |

Bonds of each atom but hydrogen, with their lengths:
C2: C4 1.382, C10 1.383, F16 1.345
C3: C10 1.390, H12 1.080, C19 1.394
C4: C2 1.382, C7 1.391, H15 1.079
C5: H1 1.081, C6 1.459, C13 1.332
C6: C5 1.459, H14 1.087, N18 1.276
C7: C4 1.391, H8 1.081, C19 1.393
C10: C2 1.383, C3 1.390, H11 1.079
C13: C5 1.332, H9 1.082, F17 1.332
F16: C2 1.345
F17: C13 1.332
N18: C6 1.276, C19 1.416
C19: C3 1.394, C7 1.393, N18 1.416

Double bonds: C5=C13, C6=N18
Aromatic bonds: C2:C4, C2:C10, C3:C10, C3:C19, C4:C7, C7:C19

SMILES: F/C=C/C=N\c1ccc(F)cc1

Atoms in the order of the SMILES: F17, C13, C5, C6, N18, C19, C7, C4, C2, F16, C10, C3

| atom | x (Å) | y (Å) | z (Å) |
| --- | --- | --- | --- |
| F1 | 2.259 | 0.110 | -3.670 |
| H2 | 1.518 | 0.790 | 0.701 |
| C3 | -1.030 | 0.048 | 0.784 |
| H4 | -0.331 | -1.569 | 2.883 |
| H5 | -3.175 | -0.441 | 1.435 |
| C6 | 1.979 | 0.501 | -1.375 |
| C7 | 1.144 | 0.481 | -0.266 |
| O8 | 0.260 | -0.147 | 4.189 |
| C9 | -2.142 | -0.154 | 1.411 |
| C10 | -1.014 | 0.407 | 2.254 |
| H11 | -1.021 | 1.450 | 2.558 |
| C12 | 0.150 | -0.324 | -2.744 |
| H13 | -0.205 | -0.630 | -3.718 |
| C14 | -0.183 | 0.063 | -0.381 |
| C15 | -0.309 | -0.502 | 3.184 |
| C16 | -0.672 | -0.338 | -1.629 |
| C17 | 1.462 | 0.096 | -2.592 |
| H18 | -1.700 | -0.661 | -1.719 |
| H19 | 3.008 | 0.820 | -1.308 |

Bonds of each atom but hydrogen, with their lengths:
F1: C17 1.341
C3: C9 1.292, C10 1.513, C14 1.440
C6: C7 1.388, C17 1.383, H19 1.079
C7: H2 1.082, C6 1.388, C14 1.396
O8: C15 1.208
C9: C3 1.292, H5 1.072, C10 1.516
C10: C3 1.513, C9 1.516, H11 1.086, C15 1.479
C12: H13 1.081, C16 1.385, C17 1.386
C14: C3 1.440, C7 1.396, C16 1.399
C15: H4 1.109, O8 1.208, C10 1.479
C16: C12 1.385, C14 1.399, H18 1.081
C17: F1 1.341, C6 1.383, C12 1.386

Double bonds: C3=C9, O8=C15
Aromatic bonds: C6:C7, C6:C17, C7:C14, C12:C16, C12:C17, C14:C16

SMILES: O=C[C@@H]1C=C1c1ccc(F)cc1

Atoms in the order of the SMILES: O8, C15, C10, C9, C3, C14, C7, C6, C17, F1, C12, C16